# Electron affinities of radicals (calculated, isolated molecules, 298.15 K, from a machine-learned potential, ±0.5 kcal/mol)

radical,anion,electron affinity (kcal/mol)
[NH]CCOC(=O)CS,[NH-]CCOC(=O)CS,28.1
COC(=O)c1ccncc1C[NH],COC(=O)c1ccncc1C[NH-],31.2
NCCOC(=O)[CH]S,NCCOC(=O)[CH-]S,41.4
NCCOC(=O)C[S],NCCOC(=O)C[S-],61.1